Calculated heats of reaction (isolated molecules, 298.15 K, ±0.8 kcal/mol)

reaction	type	ΔH (kcal/mol)
COC(=O)c1cnc(-c2ccccc2)cn1 + nitric acid (O[N+](=O)[O-]) = COC(=O)c1cnc(-c2ccc([N+](=O)[O-])cc2)cn1 + water (O)	nitration of the aromatic ring with nitric acid	-29.7
COC(=O)c1cnc(-c2ccccc2)cn1 + water (O) = methanol (CO) + O=C(O)c1cnc(-c2ccccc2)cn1	hydrolysis of the C(=O)-O bond	2.8
COC(=O)c1cnc(-c2ccccc2)cn1 + nitric acid (O[N+](=O)[O-]) = COC(=O)c1ncc(-c2ccccc2)nc1[N+](=O)[O-] + water (O)	nitration of the aromatic ring with nitric acid	-22.0
COC(=O)c1cnc(Br)cn1 + chlorine (ClCl) = COC(=O)c1cnc(Br)c(Cl)n1 + hydrogen chloride (Cl)	chlorination of the aromatic ring	-27.7
COC(=O)c1cnc(Br)cn1 + nitric acid (O[N+](=O)[O-]) = COC(=O)c1ncc(Br)nc1[N+](=O)[O-] + water (O)	nitration of the aromatic ring with nitric acid	-19.9
COC(=O)c1cnc(Br)cn1 + water (O) = methanol (CO) + O=C(O)c1cnc(Br)cn1	hydrolysis of the C(=O)-O bond	3.6
COC(=O)c1cnc(Br)cn1 + chlorine (ClCl) = O=C(OCCl)c1cnc(Br)cn1 + hydrogen chloride (Cl)	chlorination of a saturated carbon	-27.5